# Tautomeric equilibria, computed (isolated molecules, 298.15 K, from a machine-learned potential, ±0.018 eV)

{"tautomer_a": "C#CCCC(=C)O", "tautomer_b": "C#CCC=C(C)O", "delta_h_a_to_b_ev": -0.070, "delta_g_a_to_b_ev": -0.060}
{"tautomer_a": "C#CCCC(C)=O", "tautomer_b": "C#CCC=C(C)O", "delta_h_a_to_b_ev": 0.451, "delta_g_a_to_b_ev": 0.499}
{"tautomer_a": "CC=C1N=CC(O)=CN1", "tautomer_b": "CCc1ncc(O)cn1", "delta_h_a_to_b_ev": -1.188, "delta_g_a_to_b_ev": -1.145}
{"tautomer_a": "C=CC1=NC=C(O)CN1", "tautomer_b": "CCc1ncc(O)cn1", "delta_h_a_to_b_ev": -1.122, "delta_g_a_to_b_ev": -1.111}
{"tautomer_a": "C=CC1=NCC(=O)CN1", "tautomer_b": "CCc1ncc(O)cn1", "delta_h_a_to_b_ev": -0.857, "delta_g_a_to_b_ev": -0.848}
{"tautomer_a": "CCC1=NCC(=O)C=N1", "tautomer_b": "CCc1ncc(O)cn1", "delta_h_a_to_b_ev": -0.854, "delta_g_a_to_b_ev": -0.835}
{"tautomer_a": "O=C(F)C(O)OCCO", "tautomer_b": "O=C(OCCO)C(O)F", "delta_h_a_to_b_ev": -0.276, "delta_g_a_to_b_ev": -0.289}
{"tautomer_a": "OCCOC(O)=C(O)F", "tautomer_b": "O=C(OCCO)C(O)F", "delta_h_a_to_b_ev": -1.470, "delta_g_a_to_b_ev": -1.474}
{"tautomer_a": "O=C1C=CC=C(F)C1", "tautomer_b": "Oc1cccc(F)c1", "delta_h_a_to_b_ev": -0.735, "delta_g_a_to_b_ev": -0.700}
{"tautomer_a": "CSC(O)=C(O)OCF", "tautomer_b": "CSC(O)C(=O)OCF", "delta_h_a_to_b_ev": -0.994, "delta_g_a_to_b_ev": -0.974}
{"tautomer_a": "CSC(=O)C(O)OCF", "tautomer_b": "CSC(O)C(=O)OCF", "delta_h_a_to_b_ev": -0.139, "delta_g_a_to_b_ev": -0.132}
{"tautomer_a": "CN(C)C=CC=S", "tautomer_b": "CN(C)C=C=CS", "delta_h_a_to_b_ev": 0.988, "delta_g_a_to_b_ev": 0.962}
{"tautomer_a": "C#CCC=CN", "tautomer_b": "C#CCCC=N", "delta_h_a_to_b_ev": -0.055, "delta_g_a_to_b_ev": -0.064}
{"tautomer_a": "CSC1=NC(=O)CS1", "tautomer_b": "CSc1nc(O)cs1", "delta_h_a_to_b_ev": 0.192, "delta_g_a_to_b_ev": 0.200}